Computed conformers (isolated molecules, atoms numbered as in the SMILES, hydrogens last, ±0.4 kJ/mol)

CN([C@H]1CCCC[C@H]1SCn1ncnn1)[C@@H]1CCNCCN1:

| conformer | shape | relative energy (kJ/mol) |
| --- | --- | --- |
| 1 | C1-N2-C3-C4 59°; C7-C8-S9-C10 -134°; C8-S9-C10-N11 -63°; S9-C10-N11-N12 -73°; C1-N2-C16-C17 60°; N2 on C3 axial; S9 on C8 equatorial | 0.0 |
| 2 | C1-N2-C3-C4 -46°; C7-C8-S9-C10 -71°; C8-S9-C10-N11 -68°; S9-C10-N11-N12 97°; C1-N2-C16-C17 -67°; N2 on C3 equatorial; S9 on C8 axial | 1.7 |
| 3 | C1-N2-C3-C4 -41°; C7-C8-S9-C10 -76°; C8-S9-C10-N11 -72°; S9-C10-N11-N12 -84°; C1-N2-C16-C17 -165°; N2 on C3 axial; S9 on C8 equatorial | 10.9 |
| 4 | C1-N2-C3-C4 170°; C7-C8-S9-C10 -166°; C8-S9-C10-N11 -96°; S9-C10-N11-N12 -36°; C1-N2-C16-C17 66° | 12.6 |
| 5 | C1-N2-C3-C4 -169°; C7-C8-S9-C10 -96°; C8-S9-C10-N11 64°; S9-C10-N11-N12 -94°; C1-N2-C16-C17 -88°; N2 on C3 axial; S9 on C8 equatorial | 13.9 |

CN([C@H]1CCNCCN1)[C@H]1CCCC[C@H]1SCn1ncnn1:

| conformer | shape | relative energy (kJ/mol) |
| --- | --- | --- |
| 1 | C1-N2-C3-C4 -42°; C1-N2-C10-C11 70°; C14-C15-S16-C17 -154°; C15-S16-C17-N18 -80°; S16-C17-N18-N19 -70° | 0.0 |
| 2 | C1-N2-C3-C4 -61°; C1-N2-C10-C11 63°; C14-C15-S16-C17 -70°; C15-S16-C17-N18 -62°; S16-C17-N18-N19 104° | 3.6 |
| 3 | C1-N2-C3-C4 80°; C1-N2-C10-C11 -37°; C14-C15-S16-C17 -74°; C15-S16-C17-N18 -77°; S16-C17-N18-N19 83° | 5.3 |
| 4 | C1-N2-C3-C4 80°; C1-N2-C10-C11 -37°; C14-C15-S16-C17 -86°; C15-S16-C17-N18 62°; S16-C17-N18-N19 72° | 6.8 |
| 5 | C1-N2-C3-C4 -56°; C1-N2-C10-C11 54°; C14-C15-S16-C17 -72°; C15-S16-C17-N18 -71°; S16-C17-N18-N19 -80°; N2 on C10 axial; S16 on C15 equatorial | 12.8 |

CN([C@H]1CCNCCN1)[C@H]1CCCC[C@@H]1SCn1ncnn1:

| conformer | shape | relative energy (kJ/mol) |
| --- | --- | --- |
| 1 | C1-N2-C3-C4 -42°; C1-N2-C10-C11 77°; C14-C15-S16-C17 67°; C15-S16-C17-N18 74°; S16-C17-N18-N19 87°; N2 on C10 equatorial; S16 on C15 equatorial | 0.0 |
| 2 | C1-N2-C3-C4 -42°; C1-N2-C10-C11 75°; C14-C15-S16-C17 -87°; C15-S16-C17-N18 68°; S16-C17-N18-N19 69°; N2 on C10 equatorial; S16 on C15 equatorial | 3.8 |
| 3 | C1-N2-C3-C4 -77°; C1-N2-C10-C11 38°; C14-C15-S16-C17 157°; C15-S16-C17-N18 -76°; S16-C17-N18-N19 -83°; N2 on C10 axial; S16 on C15 axial | 5.4 |
| 4 | C1-N2-C3-C4 -78°; C1-N2-C10-C11 40°; C14-C15-S16-C17 86°; C15-S16-C17-N18 76°; S16-C17-N18-N19 -85°; N2 on C10 axial; S16 on C15 axial | 14.2 |
| 5 | C1-N2-C3-C4 18°; C1-N2-C10-C11 -81°; C14-C15-S16-C17 73°; C15-S16-C17-N18 -89°; S16-C17-N18-N19 -68°; N2 on C10 equatorial; S16 on C15 equatorial | 28.0 |

CN([C@H]1CCOC1)[C@H](NO)S(C)(=O)=O:

| conformer | shape | relative energy (kJ/mol) |
| --- | --- | --- |
| 1 | C1-N2-C3-C4 -77°; C1-N2-C8-N9 69°; N2-C8-N9-O10 54°; C8-N9-O10-H27 -40°; N2-C8-S11-C12 -167°; hydrogen bond O10-H···N2 2.17 Å | 0.0 |
| 2 | C1-N2-C3-C4 58°; C1-N2-C8-N9 43°; N2-C8-N9-O10 157°; C8-N9-O10-H27 58°; N2-C8-S11-C12 -60°; hydrogen bond O10-H···O13 2.02 Å | 4.1 |
| 3 | C1-N2-C3-C4 64°; C1-N2-C8-N9 39°; N2-C8-N9-O10 59°; C8-N9-O10-H27 126°; N2-C8-S11-C12 -39° | 10.6 |
| 4 | C1-N2-C3-C4 61°; C1-N2-C8-N9 55°; N2-C8-N9-O10 164°; C8-N9-O10-H27 -128°; N2-C8-S11-C12 -152° | 12.9 |
| 5 | C1-N2-C3-C4 52°; C1-N2-C8-N9 -154°; N2-C8-N9-O10 56°; C8-N9-O10-H27 127°; N2-C8-S11-C12 -163° | 13.4 |